Calculated heats of reaction (isolated molecules, 298.15 K, from a machine-learned potential, ±3 kJ/mol)

reaction: type | reaction enthalpy (kJ/mol) | ΔG (kJ/mol)
- O=C(CCCO)SC[SiH3] = C=CCC(=O)SC[SiH3] + O (water): loss of water | 45 | -6
- O=C(CCCl)SCC(F)(F)F + ClCl (chlorine) = O=C(SCC(F)(F)F)C(Cl)CCl + Cl (hydrogen chloride): chlorination of a saturated carbon | -105 | -102
- O=C(CCCl)SCCCO + ClCl (chlorine) = O=C(SCCCO)C(Cl)CCl + Cl (hydrogen chloride): chlorination of a saturated carbon | -102 | -104
- O=C(CCCl)SCc1cccs1 + ClCl (chlorine) = O=C(SCc1cccs1)C(Cl)CCl + Cl (hydrogen chloride): chlorination of a saturated carbon | -104 | -103
- O=C(CCF)SCc1ccc(C(F)(F)F)cc1 + C (methane) = CCC(=O)SCc1ccc(C(F)(F)F)cc1 + CF (fluoromethane): exchange of groups with methane | 20 | 13
- O=C(CCO)SCBr + Cl (hydrogen chloride) = O=C(CCO)SCCl + Br (hydrogen bromide): exchange of bromine for chlorine | 10 | 9
- O=C(CF)SCCl + C (methane) = CCF + O=CSCCl: exchange of groups with methane | 23 | 15
- O=C(CO)SCc1ccc(Cl)cc1 + ClCl (chlorine) = O=C(CO)SCc1ccc(Cl)c(Cl)c1 + Cl (hydrogen chloride): chlorination of the aromatic ring | -113 | -110
- O=C(CS)SCc1cccs1 + O[N+](=O)[O-] (nitric acid) = O=C(CS)SCc1cc([N+](=O)[O-])cs1 + O (water): nitration of the aromatic ring with nitric acid | -121 | -114
- O=C(C[N+](=O)[O-])SCc1cccs1 + ClCl (chlorine) = O=C(C[N+](=O)[O-])SC(Cl)c1cccs1 + Cl (hydrogen chloride): chlorination of a saturated carbon | -100 | -98
- O=C(Cc1ccc(Cl)cc1)SCc1ccco1 + ClCl (chlorine) = O=C(Cc1ccc(Cl)cc1)SC(Cl)c1ccco1 + Cl (hydrogen chloride): chlorination of a saturated carbon | -100 | -97
- O=C(Cc1ccco1)SCc1ccncc1 + C (methane) = CSC(=O)Cc1ccco1 + Cc1ccncc1: exchange of groups with methane | 8 | -10